**Bond lengths and angles, calculated (isolated molecules, atoms numbered as in the SMILES, hydrogens last)**

CCO[C@]1([P@@](C)CCN[C@@]2(C(F)(F)F)CCCOC2)CCSC1:

bond	length (Å)
C1-C2	1.510
C2-O3	1.422
O3-C4	1.428
C4-P5	1.882
P5-C6	1.839
P5-C7	1.847
C7-C8	1.526
C8-N9	1.471
N9-C10	1.455
C10-C11	1.541
C11-F12	1.334
C11-F13	1.341
C11-F14	1.345
C10-C15	1.539
C15-C16	1.528
C16-C17	1.517
C17-O18	1.419
O18-C19	1.406
C4-C20	1.524
C20-C21	1.525
C21-S22	1.825
S22-C23	1.822
C23-C4	1.527
C19-C10	1.533
C1-H24	1.089
C1-H25	1.088
C1-H26	1.089
C2-H27	1.094
C2-H28	1.094
C6-H29	1.089
C6-H30	1.091
C6-H31	1.088
C7-H32	1.092
C7-H33	1.093
C8-H34	1.089
C8-H35	1.090
N9-H36	1.009
C15-H37	1.091
C15-H38	1.091
C16-H39	1.091
C16-H40	1.087
C17-H41	1.098
C17-H42	1.087
C19-H43	1.097
C19-H44	1.088
C20-H45	1.089
C20-H46	1.090
C21-H47	1.087
C21-H48	1.086
C23-H49	1.089
C23-H50	1.087

angle	value (degrees)
C1-C2-O3	107.2
C2-O3-C4	117.2
O3-C4-P5	107.0
O3-C4-C20	104.3
O3-C4-C23	112.9
P5-C4-C20	117.1
P5-C4-C23	111.0
C20-C4-C23	104.6
C4-P5-C6	102.0
C4-P5-C7	98.5
C6-P5-C7	101.5
P5-C7-C8	111.9
C7-C8-N9	112.4
C8-N9-C10	120.3

O=C(O)c1ccccn1:

bond	length (Å)
O1=C2	1.201
C2-O3	1.334
C2-C4	1.503
C4:C5	1.388
C5:C6	1.388
C6:C7	1.389
C7:C8	1.390
C8:N9	1.333
N9:C4	1.336
O3-H10	0.973
C5-H11	1.079
C6-H12	1.080
C7-H13	1.080
C8-H14	1.081

angle	value (degrees)
O1-C2-O3	123.2
O1-C2-C4	123.0
O3-C2-C4	113.8
C2-C4-C5	120.4
C2-C4-N9	115.7
C5-C4-N9	123.9
C4-C5-C6	117.9
C5-C6-C7	118.8
C6-C7-C8	118.9
C7-C8-N9	122.8
C8-N9-C4	117.7

C=C/C=C(/C(=O)CO)c1ccc([N+](=O)[O-])cc1:

bond	length (Å)
C1=C2	1.340
C2-C3	1.449
C3=C4	1.352
C4-C5	1.484
C5=O6	1.217
C5-C7	1.521
C7-O8	1.396
C4-C9	1.481
C9:C10	1.397
C10:C11	1.388
C11:C12	1.385
C12-N13	1.469
N13=O14	1.222
N13-O15	1.222
C12:C16	1.386
C16:C17	1.387
C17:C9	1.397
C1-H18	1.082
C1-H19	1.079
C2-H20	1.082
C3-H21	1.084
C7-H22	1.094
C7-H23	1.094
O8-H24	0.967
C10-H25	1.081
C11-H26	1.078
C16-H27	1.078
C17-H28	1.080

angle	value (degrees)
C1-C2-C3	121.8
C2-C3-C4	126.2
C3-C4-C5	119.8
C3-C4-C9	123.1
C5-C4-C9	117.1
C4-C5-O6	121.5
C4-C5-C7	120.3
O6-C5-C7	118.2
C5-C7-O8	110.5
C4-C9-C10	120.1
C4-C9-C17	120.7
C10-C9-C17	119.2
C9-C10-C11	120.9
C10-C11-C12	118.3